Geometry (computed, gas phase, Å, at the energy minimum):

C#Cc1ccccc1/N=C\[C@@H](N)OB(O)c1nnns1, C11H10BN5O2S

30
C#Cc1ccccc1/N=C\[C@@H](N)OB(O)c1nnns1
S 2.9124 2.2309 2.4509
N -0.8129 -1.7451 2.6786
H -0.6250 1.1597 -3.1434
C -0.2637 -1.1042 1.5353
C -2.0615 -0.4357 -3.0919
N 3.1785 3.8790 2.2875
H 1.3376 -2.6159 1.4059
N 1.1362 3.6360 1.4303
O -0.8379 1.5775 0.8459
H -2.7394 0.0417 -3.7839
H -0.0899 -2.0288 3.3262
C -2.3662 -1.6847 -2.5558
N 2.1714 4.4526 1.7472
H -3.2853 -2.1828 -2.8295
C 1.3809 2.3818 1.7520
H 3.1444 1.3410 -0.9492
N 0.5975 -2.3359 -0.4491
O 0.6067 0.0008 1.8782
B 0.3240 1.2533 1.4568
H -0.8638 2.5124 0.6194
C 0.0106 -0.4111 -1.8385
C -0.8795 0.1919 -2.7360
C 0.6123 -2.0829 0.7927
C -0.3082 -1.6662 -1.2979
H -1.7122 -3.2742 -1.2596
C 2.2384 0.8390 -1.1849
H -1.4672 -1.1477 3.1627
C 1.2220 0.2562 -1.4798
H -1.0682 -0.7391 0.9020
C -1.4919 -2.2998 -1.6719

Rotational constants (GHz): 0.594, 0.205, 0.181

C#Cc1ccccc1OC[Si](C)(C)C, C12H16OSi

30
C#Cc1ccccc1OC[Si](C)(C)C
H -2.4093 0.9515 3.3191
C 0.3903 1.1718 -4.2894
H 1.8608 -0.9024 1.8967
Si -0.4602 -0.1759 2.2715
H -1.3095 0.3180 4.5390
C 0.1580 0.4210 -1.6076
C 0.9587 -0.0158 -3.8457
C 0.8516 -0.4056 -2.5112
C -0.5934 0.7650 0.6365
H -0.7453 -2.3948 1.2470
C 1.9359 -2.6639 -1.6925
H -1.1948 -2.4391 2.9555
O 0.0992 -0.0263 -0.3324
C -1.3563 0.8208 3.5719
C -0.2917 1.9779 -3.3889
C -1.2519 -1.8460 2.0416
H 0.4801 1.4616 -5.3258
C 1.3462 -0.3558 2.6877
H -0.1380 1.7594 0.7068
H -1.6381 0.9015 0.3352
H 1.4840 -0.8999 3.6231
H 1.8284 0.6171 2.7925
C 1.4359 -1.6276 -2.0580
H -2.3038 -1.7528 1.7682
H 2.3773 -3.5735 -1.3697
H -0.9445 2.2486 -1.3637
H -0.7388 2.9041 -3.7216
C -0.4113 1.6105 -2.0506
H -0.9137 1.8103 3.6932
H 1.4941 -0.6597 -4.5285

Rotational constants (GHz): 1.071, 0.342, 0.283